Computed bond strengths (isolated molecules, 298.15 K, ±0.02 eV)

O=C1CCCCC1c1ccccc1

bond	radicals formed	bond dissociation enthalpy (eV)
C-C	O=C1[CH]CCCC1 + [c]1ccccc1	4.025
C-H	O=C1[CH]CCCC1c1ccccc1 + [H]	3.981
C-H	O=C1C[CH]CCC1c1ccccc1 + [H]	4.281
C-H	O=C1CC[CH]CC1c1ccccc1 + [H]	4.306
C-H	O=C1CCC[CH]C1c1ccccc1 + [H]	4.277
C-H	O=C1CCCC[C]1c1ccccc1 + [H]	3.748
C-H	O=C1CCCCC1c1[c]cccc1 + [H]	4.850
C-H	O=C1CCCCC1c1c[c]ccc1 + [H]	4.879
C-H	O=C1CCCCC1c1cc[c]cc1 + [H]	4.892

O=C(CCO)c1cccc(S)c1

bond	radicals formed	bond dissociation enthalpy (eV)
C-C	O=[C]c1cccc(S)c1 + [CH2]CO	3.774
C-C	[CH2]C(=O)c1cccc(S)c1 + [CH2]O	3.621
C-O	[CH2]CC(=O)c1cccc(S)c1 + [OH]	4.178
C-C	O=[C]CCO + Sc1c[c]ccc1	4.297
C-S	O=C(CCO)c1c[c]ccc1 + [SH]	3.805
C-H	O=C([CH]CO)c1cccc(S)c1 + [H]	4.076
C-H	O=C(C[CH]O)c1cccc(S)c1 + [H]	4.127
O-H	[O]CCC(=O)c1cccc(S)c1 + [H]	4.660
C-H	O=C(CCO)c1[c]ccc(S)c1 + [H]	4.885
C-H	O=C(CCO)c1c[c]cc(S)c1 + [H]	4.902
C-H	O=C(CCO)c1cc[c]c(S)c1 + [H]	4.911
S-H	O=C(CCO)c1cccc([S])c1 + [H]	3.514
C-H	O=C(CCO)c1[c]c(S)ccc1 + [H]	4.891

N#CCCCl

bond	radicals formed	bond dissociation enthalpy (eV)
C-C	[C]#N + [CH2]CCl	5.148
C-C	[CH2]C#N + [CH2]Cl	3.487
C-Cl	[CH2]CC#N + [Cl]	3.644
C-H	N#C[CH]CCl + [H]	4.075
C-H	N#CC[CH]Cl + [H]	4.275